## Conformers, computed (gas phase, atoms numbered as in the SMILES, hydrogens last, machine-learned potential, ±0.1 kcal/mol)

### COC(=O)c1ccc(NC(=O)c2cccc3c2SCO3)cc1

{"conformer": "1", "shape": "C1-O2-C3-O4 0°; O2-C3-C5-C6 0°; C7-C8-N9-C10 3°; C8-N9-C10-O11 4°; N9-C10-C12-C13 -153°", "delta_e_kcal_per_mol": 0.00}
{"conformer": "2", "shape": "C1-O2-C3-O4 0°; O2-C3-C5-C6 -180°; C7-C8-N9-C10 4°; C8-N9-C10-O11 3°; N9-C10-C12-C13 -154°", "delta_e_kcal_per_mol": 0.20}
{"conformer": "3", "shape": "C1-O2-C3-O4 0°; O2-C3-C5-C6 -1°; C7-C8-N9-C10 -3°; C8-N9-C10-O11 -4°; N9-C10-C12-C13 144°", "delta_e_kcal_per_mol": 0.63}
{"conformer": "4", "shape": "C1-O2-C3-O4 0°; O2-C3-C5-C6 -1°; C7-C8-N9-C10 -179°; C8-N9-C10-O11 4°; N9-C10-C12-C13 -145°", "delta_e_kcal_per_mol": 0.83}

### OCC[C@H]1CC[C@@H]1c1ccncc1

{"conformer": "1", "shape": "H14-O1-C2-C3 82°; O1-C2-C3-C4 -58°; C2-C3-C4-C5 -166°; C6-C7-C8-C9 -54°", "delta_e_kcal_per_mol": 0.00}
{"conformer": "2", "shape": "H14-O1-C2-C3 -66°; O1-C2-C3-C4 -62°; C2-C3-C4-C5 -175°; C6-C7-C8-C9 -114°", "delta_e_kcal_per_mol": 0.52}
{"conformer": "3", "shape": "H14-O1-C2-C3 -179°; O1-C2-C3-C4 180°; C2-C3-C4-C5 -174°; C6-C7-C8-C9 -54°", "delta_e_kcal_per_mol": 0.91}
{"conformer": "4", "shape": "H14-O1-C2-C3 65°; O1-C2-C3-C4 61°; C2-C3-C4-C5 70°; C6-C7-C8-C9 127°", "delta_e_kcal_per_mol": 0.93}
{"conformer": "5", "shape": "H14-O1-C2-C3 -177°; O1-C2-C3-C4 64°; C2-C3-C4-C5 72°; C6-C7-C8-C9 -124°", "delta_e_kcal_per_mol": 1.09}

### C/N=C(/Cl)CS(C)(=O)=O

{"conformer": "1", "shape": "N2-C3-C5-S6 82°; C3-C5-S6-C7 63°", "delta_e_kcal_per_mol": 0.00}
{"conformer": "2", "shape": "N2-C3-C5-S6 -85°; C3-C5-S6-C7 -174°", "delta_e_kcal_per_mol": 2.62}
{"conformer": "3", "shape": "N2-C3-C5-S6 -93°; C3-C5-S6-C7 179°", "delta_e_kcal_per_mol": 3.06}

### C/N=C(\Cl)CS(C)(=O)=O

{"conformer": "1", "shape": "N2-C3-C5-S6 84°; C3-C5-S6-C7 -71°", "delta_e_kcal_per_mol": 0.00}
{"conformer": "2", "shape": "N2-C3-C5-S6 -102°; C3-C5-S6-C7 -80°", "delta_e_kcal_per_mol": 1.09}
{"conformer": "3", "shape": "N2-C3-C5-S6 -109°; C3-C5-S6-C7 160°", "delta_e_kcal_per_mol": 2.68}

### O=C(Nc1ccncn1)c1ccc[nH]1

{"conformer": "1", "shape": "O1-C2-N3-C4 0°; C2-N3-C4-C5 0°; O1-C2-C10-C11 180°", "delta_e_kcal_per_mol": 0.00}
{"conformer": "2", "shape": "O1-C2-N3-C4 -3°; C2-N3-C4-C5 -6°; O1-C2-C10-C11 -19°", "delta_e_kcal_per_mol": 5.51}
{"conformer": "3", "shape": "O1-C2-N3-C4 -148°; C2-N3-C4-C5 8°; O1-C2-C10-C11 -157°", "delta_e_kcal_per_mol": 6.82}
{"conformer": "4", "shape": "O1-C2-N3-C4 179°; C2-N3-C4-C5 -179°; O1-C2-C10-C11 0°; hydrogen bond N14-H···N9 1.82 Å", "delta_e_kcal_per_mol": 7.11}

### CN(C)c1cc(NO)nnn1

{"conformer": "1", "shape": "C1-N2-C4-C5 168°; C5-C6-N7-O8 -27°; C6-N7-O8-H20 125°", "delta_e_kcal_per_mol": 0.00}
{"conformer": "2", "shape": "C1-N2-C4-C5 167°; C5-C6-N7-O8 -167°; C6-N7-O8-H20 -12°; hydrogen bond O8-H···N9 1.91 Å", "delta_e_kcal_per_mol": 2.18}